Isomers (computed, isolated molecules, 298.15 K, ±0.014 eV)

C3H5NOS:

isomer: ΔH relative to the lowest isomer listed (eV)
- NC(=O)CC=S: 0.000
- NC(=S)CC=O: 0.064
- C[S@](=O)[C@@H]1C=N1: 2.769

C16H25ClN4O2S:

- CC(C)N1CSC[C@]1(/C=C/C(C)(C)CCO)Oc1nncc(Cl)n1: 0.000
- CC(C)N1CSC[C@]1(/C=C\C(C)(C)CCO)Oc1nncc(Cl)n1: 0.376